## Geometry of CC(=O)N[C@@H](Br)CCc1ccc(N)cc1, C11H15BrN2O (calculated, gas phase, Å, at the energy minimum)

Rotational constants (GHz): 0.646, 0.305, 0.257

30
C11H15BrN2O
Br 2.93 -0.40 -2.02
N -3.81 0.82 -0.03
H 0.27 -0.71 -0.23
H -2.39 1.00 2.20
H -4.34 1.05 0.80
H 0.26 1.66 -1.91
H 2.09 2.46 1.04
H 2.23 0.11 1.73
H 2.22 2.02 -0.65
H -0.83 -3.18 -1.57
H 3.03 -1.63 0.12
C -0.44 1.37 1.37
H -0.83 -4.01 -0.01
C 0.33 1.56 0.23
H -1.32 -2.30 -0.11
H 3.62 0.60 0.77
C 1.83 1.69 0.31
N 1.04 -1.35 -0.13
C -0.32 1.53 -1.01
H -4.26 1.17 -0.86
O 1.71 -3.50 -0.36
H 0.03 1.39 2.35
C 2.55 0.40 0.73
C 0.81 -2.69 -0.33
C -1.81 1.15 1.30
H -2.17 1.28 -2.07
C -0.64 -3.06 -0.50
C 2.35 -0.82 -0.14
C -1.69 1.31 -1.10
C -2.45 1.11 0.06